Calculated conformers of CC(=O)O/N=C/c1ccc([N+](=O)[O-])cc1 (gas phase, atoms numbered as in the SMILES, hydrogens last, from a machine-learned potential, ±0.4 kJ/mol):

conformer,shape,relative energy (kJ/mol)
1,C1-C2-O4-N5 -180°; C2-O4-N5-C6 180°; N5-C6-C7-C8 0°; C9-C10-N11-O12 0°,0.00
2,C1-C2-O4-N5 -177°; C2-O4-N5-C6 -177°; N5-C6-C7-C8 2°; C9-C10-N11-O12 -180°,0.94
3,C1-C2-O4-N5 0°; C2-O4-N5-C6 180°; N5-C6-C7-C8 -179°; C9-C10-N11-O12 -179°,1.72